**Bond dissociation enthalpy by substituent, computed (gas phase, 298.15 K, ±0.4 kcal/mol)**

substituent: molecule, product, bond dissociation enthalpy (kcal/mol)
propynyl: CC#CC(=N)CC(F)F, CC#C[C]=N + [CH2]C(F)F, 87.0
dimethylamino: CN(C)C(=N)CC(F)F, CN(C)[C]=N + [CH2]C(F)F, 88.2
2-hydroxyethyl: N=C(CCO)CC(F)F, N=[C]CCO + [CH2]C(F)F, 88.6
2-oxopropyl: CC(=O)CC(=N)CC(F)F, CC(=O)C[C]=N + [CH2]C(F)F, 90.2
H: N=CCC(F)F, [CH]=N + [CH2]C(F)F, 90.5
amino: N=C(N)CC(F)F, N=[C]N + [CH2]C(F)F, 91.3
trifluoromethyl: N=C(CC(F)F)C(F)(F)F, N=[C]C(F)(F)F + [CH2]C(F)F, 92.2
difluoromethyl: N=C(CC(F)F)C(F)F, N=[C]C(F)F + [CH2]C(F)F, 92.5